Conformers, computed (isolated molecules, atoms numbered as in the SMILES, hydrogens last, ±0.1 kcal/mol)

CCO[C@@]1(/C=C\c2cc(/C=N/O)c3c(c2)CC3)CCSCN1:

conformer  shape                                                                                                                              relative energy (kcal/mol)
1          C1-C2-O3-C4 -171°; C2-O3-C4-C5 67°; O3-C4-C5-C6 19°; C5-C6-C7-C8 -131°; C8-C9-C10-N11 179°; O3 on C4 axial; C5 on C4 equatorial    0.00
2          C1-C2-O3-C4 -157°; C2-O3-C4-C5 -171°; O3-C4-C5-C6 -83°; C5-C6-C7-C8 50°; C8-C9-C10-N11 -179°; O3 on C4 equatorial; C5 on C4 axial  2.45
3          C1-C2-O3-C4 -171°; C2-O3-C4-C5 65°; O3-C4-C5-C6 23°; C5-C6-C7-C8 48°; C8-C9-C10-N11 0°                                             3.56
4          C1-C2-O3-C4 -162°; C2-O3-C4-C5 -175°; O3-C4-C5-C6 76°; C5-C6-C7-C8 130°; C8-C9-C10-N11 -1°; O3 on C4 equatorial; C5 on C4 axial    5.06
5          C1-C2-O3-C4 180°; C2-O3-C4-C5 56°; O3-C4-C5-C6 30°; C5-C6-C7-C8 -153°; C8-C9-C10-N11 2°                                            5.76

CCO[C@@]1(/C=C\c2cc(/C=N\O)c3c(c2)CC3)CCSCN1:

conformer  shape                                                                                                                           relative energy (kcal/mol)
1          C1-C2-O3-C4 176°; C2-O3-C4-C5 49°; O3-C4-C5-C6 70°; C5-C6-C7-C8 -36°; C8-C9-C10-N11 -169°; O3 on C4 equatorial; C5 on C4 axial  0.00
2          C1-C2-O3-C4 -172°; C2-O3-C4-C5 67°; O3-C4-C5-C6 19°; C5-C6-C7-C8 50°; C8-C9-C10-N11 -166°; O3 on C4 axial; C5 on C4 equatorial  0.54
3          C1-C2-O3-C4 -171°; C2-O3-C4-C5 66°; O3-C4-C5-C6 20°; C5-C6-C7-C8 -134°; C8-C9-C10-N11 2°; O3 on C4 axial; C5 on C4 equatorial   0.69
4          C1-C2-O3-C4 -168°; C2-O3-C4-C5 63°; O3-C4-C5-C6 25°; C5-C6-C7-C8 -135°; C8-C9-C10-N11 -1°; O3 on C4 equatorial; C5 on C4 axial  2.20

CCO[C@@]1(/C=N/O)[C@@H](NC(C)=O)C[C@@H](O)[C@@H]1NC(=O)c1nnns1:

conformer  shape                                                                                                                                                            relative energy (kcal/mol)
1          C1-C2-O3-C4 100°; C2-O3-C4-C5 -48°; O3-C4-C5-N6 -104°; C5-N6-O7-H31 -178°; C4-C8-N9-C10 -96°; hydrogen bond O15-H···O19 2.11 Å; hydrogen bond N17-H···N6 2.10 Å  0.00
2          C1-C2-O3-C4 -172°; C2-O3-C4-C5 68°; O3-C4-C5-N6 -150°; C5-N6-O7-H31 -177°; C4-C8-N9-C10 -156°; hydrogen bond N17-H···N6 2.18 Å                                   1.25
3          C1-C2-O3-C4 173°; C2-O3-C4-C5 56°; O3-C4-C5-N6 26°; C5-N6-O7-H31 179°; C4-C8-N9-C10 -111°; hydrogen bond O15-H···O3 2.17 Å                                       3.38
4          C1-C2-O3-C4 133°; C2-O3-C4-C5 -51°; O3-C4-C5-N6 141°; C5-N6-O7-H31 179°; C4-C8-N9-C10 -132°; hydrogen bond O15-H···O3 2.13 Å                                     5.26
5          C1-C2-O3-C4 -172°; C2-O3-C4-C5 77°; O3-C4-C5-N6 138°; C5-N6-O7-H31 178°; C4-C8-N9-C10 -174°                                                                      5.70

CCO[C@@]1(/C=N/O)[C@H](NC(C)=O)C[C@H](O)[C@@H]1NC(=O)c1nnns1:

conformer  shape                                                                                                                                                                                            relative energy (kcal/mol)
1          C1-C2-O3-C4 -166°; C2-O3-C4-C5 -53°; O3-C4-C5-N6 132°; C5-N6-O7-H31 177°; C4-C8-N9-C10 101°; hydrogen bond N9-H···O15 2.25 Å                                                                     0.00
2          C1-C2-O3-C4 -67°; C2-O3-C4-C5 -29°; O3-C4-C5-N6 -77°; C5-N6-O7-H31 -180°; C4-C8-N9-C10 99°; hydrogen bond N9-H···O15 2.12 Å                                                                      0.55
3          C1-C2-O3-C4 155°; C2-O3-C4-C5 50°; O3-C4-C5-N6 159°; C5-N6-O7-H31 -179°; C4-C8-N9-C10 134°; hydrogen bond N9-H···N6 2.23 Å                                                                       0.79
4          C1-C2-O3-C4 -171°; C2-O3-C4-C5 67°; O3-C4-C5-N6 12°; C5-N6-O7-H31 -179°; C4-C8-N9-C10 103°                                                                                                       0.92
5          C1-C2-O3-C4 -165°; C2-O3-C4-C5 -44°; O3-C4-C5-N6 -84°; C5-N6-O7-H31 -178°; C4-C8-N9-C10 98°; hydrogen bond N9-H···O15 2.07 Å; hydrogen bond O15-H···O19 2.00 Å; hydrogen bond N17-H···N6 1.91 Å  1.68

CCO[C@@]1(/C=N\O)[C@@H](NC(C)=O)C[C@@H](O)[C@@H]1NC(=O)c1nnns1:

conformer  shape                                                                                                                                                                                                                          relative energy (kcal/mol)
1          C1-C2-O3-C4 -177°; C2-O3-C4-C5 -54°; O3-C4-C5-N6 -40°; C5-N6-O7-H31 -173°; C4-C8-N9-C10 -170°; hydrogen bond O15-H···O19 1.94 Å; hydrogen bond N17-H···O7 1.94 Å                                                               0.00
2          C1-C2-O3-C4 67°; C2-O3-C4-C5 -79°; O3-C4-C5-N6 -40°; C5-N6-O7-H31 21°; C4-C8-N9-C10 -123°; hydrogen bond O7-H···O3 1.77 Å; hydrogen bond N9-H···O15 2.27 Å; hydrogen bond O15-H···O19 2.06 Å; hydrogen bond N17-H···O7 2.05 Å  4.20
3          C1-C2-O3-C4 -71°; C2-O3-C4-C5 84°; O3-C4-C5-N6 -154°; C5-N6-O7-H31 178°; C4-C8-N9-C10 -99°; hydrogen bond O15-H···O19 2.22 Å; hydrogen bond N17-H···O7 2.16 Å                                                                  4.77
4          C1-C2-O3-C4 -52°; C2-O3-C4-C5 86°; O3-C4-C5-N6 172°; C5-N6-O7-H31 178°; C4-C8-N9-C10 -110°; hydrogen bond O15-H···O19 2.08 Å; hydrogen bond N17-H···O7 1.98 Å                                                                  6.24
5          C1-C2-O3-C4 -166°; C2-O3-C4-C5 64°; O3-C4-C5-N6 39°; C5-N6-O7-H31 -9°; C4-C8-N9-C10 -175°; hydrogen bond O7-H···O3 1.83 Å                                                                                                      8.29

CCO[C@@]1(/C=N/O)CC[C@@H](CNc2ccnc(C(C)=O)n2)C1:

conformer  shape                                                                                          relative energy (kcal/mol)
1          C1-C2-O3-C4 -178°; C2-O3-C4-C5 68°; O3-C4-C5-N6 -132°; C5-N6-O7-H29 -179°; C9-C10-C11-N12 57°  0.00
2          C1-C2-O3-C4 177°; C2-O3-C4-C5 -66°; O3-C4-C5-N6 131°; C5-N6-O7-H29 180°; C9-C10-C11-N12 62°    0.81
3          C1-C2-O3-C4 -72°; C2-O3-C4-C5 -49°; O3-C4-C5-N6 127°; C5-N6-O7-H29 -180°; C9-C10-C11-N12 -63°  1.35
4          C1-C2-O3-C4 180°; C2-O3-C4-C5 65°; O3-C4-C5-N6 -130°; C5-N6-O7-H29 -179°; C9-C10-C11-N12 -64°  1.46
5          C1-C2-O3-C4 -108°; C2-O3-C4-C5 -66°; O3-C4-C5-N6 127°; C5-N6-O7-H29 179°; C9-C10-C11-N12 -65°  1.72